Bond lengths and angles, calculated (isolated molecules, atoms numbered as in the SMILES, hydrogens last)

CO/C(Cc1ccc(F)cc1)=N/CCC(C)=O

bond     length (Å)
C1-O2    1.425
O2-C3    1.352
C3-C4    1.507
C4-C5    1.511
C5:C6    1.395
C6:C7    1.390
C7:C8    1.383
C8-F9    1.345
C8:C10   1.381
C10:C11  1.391
C3=N12   1.267
N12-C13  1.451
C13-C14  1.518
C14-C15  1.514
C15-C16  1.505
C15=O17  1.213
C11:C5   1.393

angle       value (degrees)
C1-O2-C3    115.6
O2-C3-C4    110.6
O2-C3-N12   120.2
C4-C3-N12   129.2
C3-C4-C5    112.7
C4-C5-C6    120.9
C4-C5-C11   120.4
C6-C5-C11   118.7
C5-C6-C7    121.1
C6-C7-C8    118.5
C7-C8-F9    118.9
C7-C8-C10   122.2
F9-C8-C10   118.9
C8-C10-C11  118.4

CO/C(Cc1ccc(F)cc1)=N/CCF

bond     length (Å)
C1-O2    1.427
O2-C3    1.350
C3-C4    1.509
C4-C5    1.511
C5:C6    1.393
C6:C7    1.392
C7:C8    1.381
C8-F9    1.344
C8:C10   1.384
C10:C11  1.389
C3=N12   1.267
N12-C13  1.448
C13-C14  1.508
C14-F15  1.392
C11:C5   1.396

angle       value (degrees)
C1-O2-C3    115.6
O2-C3-C4    110.1
O2-C3-N12   120.3
C4-C3-N12   129.6
C3-C4-C5    111.7
C4-C5-C6    120.7
C4-C5-C11   120.6
C6-C5-C11   118.7
C5-C6-C7    121.2
C6-C7-C8    118.4
C7-C8-F9    119.0
C7-C8-C10   122.2
F9-C8-C10   118.9
C8-C10-C11  118.6

CO/C(Cc1ccc(F)cc1)=N/C[SiH3]

bond      length (Å)
C1-O2     1.426
O2-C3     1.353
C3-C4     1.508
C4-C5     1.510
C5:C6     1.391
C6:C7     1.392
C7:C8     1.381
C8-F9     1.343
C8:C10    1.384
C10:C11   1.388
C3=N12    1.266
N12-C13   1.450
C13-Si14  1.885
C11:C5    1.396

angle       value (degrees)
C1-O2-C3    115.4
O2-C3-C4    110.5
O2-C3-N12   120.6
C4-C3-N12   128.9
C3-C4-C5    111.6
C4-C5-C6    121.1
C4-C5-C11   120.1
C6-C5-C11   118.8
C5-C6-C7    121.1
C6-C7-C8    118.4
C7-C8-F9    118.9
C7-C8-C10   122.2
F9-C8-C10   118.8
C8-C10-C11  118.5

CO/C(Cc1ccc(F)cc1)=N/C[Si](C)(C)C

bond      length (Å)
C1-O2     1.425
O2-C3     1.357
C3-C4     1.508
C4-C5     1.510
C5:C6     1.392
C6:C7     1.392
C7:C8     1.381
C8-F9     1.344
C8:C10    1.384
C10:C11   1.388
C3=N12    1.265
N12-C13   1.451
C13-Si14  1.891
Si14-C15  1.870
Si14-C16  1.866
Si14-C17  1.865
C11:C5    1.396

angle       value (degrees)
C1-O2-C3    115.3
O2-C3-C4    110.2
O2-C3-N12   120.6
C4-C3-N12   129.3
C3-C4-C5    112.3
C4-C5-C6    120.9
C4-C5-C11   120.4
C6-C5-C11   118.7
C5-C6-C7    121.2
C6-C7-C8    118.4
C7-C8-F9    119.0
C7-C8-C10   122.2
F9-C8-C10   118.8
C8-C10-C11  118.6

CO/C(Cc1ccc(F)cc1)=N\C[Si](C)(C)C

bond      length (Å)
C1-O2     1.421
O2-C3     1.364
C3-C4     1.505
C4-C5     1.513
C5:C6     1.392
C6:C7     1.392
C7:C8     1.381
C8-F9     1.344
C8:C10    1.384
C10:C11   1.389
C3=N12    1.268
N12-C13   1.456
C13-Si14  1.888
Si14-C15  1.868
Si14-C16  1.868
Si14-C17  1.870
C11:C5    1.396

angle       value (degrees)
C1-O2-C3    119.6
O2-C3-C4    119.5
O2-C3-N12   120.7
C4-C3-N12   119.8
C3-C4-C5    112.8
C4-C5-C6    121.3
C4-C5-C11   120.0
C6-C5-C11   118.7
C5-C6-C7    121.1
C6-C7-C8    118.4
C7-C8-F9    118.9
C7-C8-C10   122.2
F9-C8-C10   118.9
C8-C10-C11  118.5

CO/C(Cc1ccc(N)cc1)=N/CF

bond     length (Å)
C1-O2    1.427
O2-C3    1.346
C3-C4    1.509
C4-C5    1.510
C5:C6    1.392
C6:C7    1.390
C7:C8    1.394
C8-N9    1.398
C8:C10   1.397
C10:C11  1.386
C3=N12   1.270
N12-C13  1.424
C13-F14  1.398
C11:C5   1.396

angle       value (degrees)
C1-O2-C3    115.8
O2-C3-C4    110.6
O2-C3-N12   119.7
C4-C3-N12   129.7
C3-C4-C5    111.1
C4-C5-C6    121.5
C4-C5-C11   120.4
C6-C5-C11   118.1
C5-C6-C7    121.2
C6-C7-C8    120.5
C7-C8-N9    120.8
C7-C8-C10   118.6
N9-C8-C10   120.5
C8-C10-C11  120.4